# Isomers, calculated (isolated molecules, 298.15 K)

## C7H13NO2 (±0.02 eV)

isomer,ΔH relative to the lowest isomer listed (eV)
CC(=O)NC(=O)CC(C)C,0.000
C[C@H]1CCN(CO)C(=O)C1,0.465
CCN(C=O)CCC(C)=O,0.876
C=C(C)CNC(=O)CCO,1.130
NCC[C@H](C(=O)O)C1CC1,1.337
OCC/C(=N/O)C1CCC1,3.411

## C9H9BrO2 (±0.01 eV)

isomer,ΔH relative to the lowest isomer listed (eV)
C=C(Br)CO/C=C\c1ccco1,0.000
C=C(Br)CO/C=C/c1ccco1,0.025

## C11H14O2 (±0.01 eV)

isomer,ΔH relative to the lowest isomer listed (eV)
Cc1ccc(CO/C=C/CO)cc1,0.000
Cc1ccc(CO/C=C\CO)cc1,0.027